# Reaction thermochemistry, computed (isolated molecules, 298.15 K, ±0.03 eV)

reaction	type	reaction enthalpy (eV)
NC(=O)c1ccc(CC(N)=S)cc1 = N#Cc1ccc(CC(N)=S)cc1 + O	reverse of the addition of water to the C≡N bond	0.788
CCc1ccc(C#N)cc1 + NC=S = N#Cc1ccc(CC(N)=S)cc1 + C	reverse of the exchange of groups with methane	-0.299
N#Cc1ccc(CC(N)=S)c([N+](=O)[O-])c1 + O = N#Cc1ccc(CC(N)=S)cc1 + O[N+](=O)[O-]	reverse of the nitration of the aromatic ring with nitric acid	1.206
N#Cc1ccc(CC(N)=S)c(Cl)c1 + Cl = N#Cc1ccc(CC(N)=S)cc1 + ClCl	reverse of the chlorination of the aromatic ring	1.269
CC(C)CC(N)=S = NC(=S)CC1CC1 + [H][H]	reverse of the opening of the three-membered ring with hydrogen	1.642
CCC1CC1 + NC=S = NC(=S)CC1CC1 + C	reverse of the exchange of groups with methane	-0.358
NC(=S)CC1(Cl)CC1 + Cl = NC(=S)CC1CC1 + ClCl	reverse of the chlorination of a saturated carbon	1.300
NC(=S)C(Cl)C1CC1 + Cl = NC(=S)CC1CC1 + ClCl	reverse of the chlorination of a saturated carbon	1.300